## Conformers of O=C(Oc1[nH]nc2cc(S)ccc12)c1[nH]nnc1OC(F)(F)F (calculated, isolated molecules, atoms numbered as in the SMILES, hydrogens last, ±0.004 eV)

{"conformer": "1", "shape": "O1-C2-O3-C4 1°; C2-O3-C4-N5 2°; C8-C9-S10-H26 1°; O1-C2-C14-N15 -1°; N17-C18-O19-C20 0°; hydrogen bond N5-H···O1 2.11 Å", "relative_energy_ev": 0.000}
{"conformer": "2", "shape": "O1-C2-O3-C4 0°; C2-O3-C4-N5 -1°; C8-C9-S10-H26 152°; O1-C2-C14-N15 0°; N17-C18-O19-C20 0°; hydrogen bond N5-H···O1 2.10 Å", "relative_energy_ev": 0.009}
{"conformer": "3", "shape": "O1-C2-O3-C4 0°; C2-O3-C4-N5 -2°; C8-C9-S10-H26 0°; O1-C2-C14-N15 179°; N17-C18-O19-C20 0°; hydrogen bond N5-H···O1 2.09 Å", "relative_energy_ev": 0.075}